Calculated conformers (gas phase, atoms numbered as in the SMILES, hydrogens last, machine-learned potential, ±0.1 kcal/mol)

C=CCc1sncc1C:

{"conformer": "1", "shape": "C1-C2-C3-C4 -1°; C2-C3-C4-S5 96°", "delta_e_kcal_per_mol": 0.00}
{"conformer": "2", "shape": "C1-C2-C3-C4 -120°; C2-C3-C4-S5 -105°", "delta_e_kcal_per_mol": 0.22}
{"conformer": "3", "shape": "C1-C2-C3-C4 -120°; C2-C3-C4-S5 89°", "delta_e_kcal_per_mol": 0.90}

C=CCc1snnc1C#N:

{"conformer": "1", "shape": "C1-C2-C3-C4 -3°; C2-C3-C4-S5 -84°", "delta_e_kcal_per_mol": 0.00}
{"conformer": "2", "shape": "C1-C2-C3-C4 -110°; C2-C3-C4-S5 -96°", "delta_e_kcal_per_mol": 0.01}
{"conformer": "3", "shape": "C1-C2-C3-C4 -117°; C2-C3-C4-S5 81°", "delta_e_kcal_per_mol": 0.05}

C=CN(B(O)O)[C@H](O)c1ncc(NO)o1:

{"conformer": "1", "shape": "C1-C2-N3-B4 -150°; C2-N3-B4-O5 -179°; N3-B4-O5-H19 -177°; N3-B4-O6-H20 11°; C2-N3-C7-O8 -83°; hydrogen bond O8-H···N10 2.12 Å", "delta_e_kcal_per_mol": 0.00}
{"conformer": "2", "shape": "C1-C2-N3-B4 -42°; C2-N3-B4-O5 -180°; N3-B4-O5-H19 178°; N3-B4-O6-H20 -4°; C2-N3-C7-O8 58°", "delta_e_kcal_per_mol": 1.30}
{"conformer": "3", "shape": "C1-C2-N3-B4 160°; C2-N3-B4-O5 -178°; N3-B4-O5-H19 169°; N3-B4-O6-H20 173°; C2-N3-C7-O8 -143°; hydrogen bond O8-H···O5 1.95 Å", "delta_e_kcal_per_mol": 1.57}
{"conformer": "4", "shape": "C1-C2-N3-B4 -162°; C2-N3-B4-O5 164°; N3-B4-O5-H19 169°; N3-B4-O6-H20 173°; C2-N3-C7-O8 -97°", "delta_e_kcal_per_mol": 1.62}
{"conformer": "5", "shape": "C1-C2-N3-B4 173°; C2-N3-B4-O5 -178°; N3-B4-O5-H19 -179°; N3-B4-O6-H20 -178°; C2-N3-C7-O8 66°", "delta_e_kcal_per_mol": 3.36}

C=CN(C(=O)CC)S(=O)(=O)c1nc([N+](=O)[O-])n(C(C)C)n1:

{"conformer": "1", "shape": "C1-C2-N3-C4 -144°; C2-N3-C4-O5 12°; N3-C4-C6-C7 -179°; C2-N3-S8-O9 -45°; N3-S8-C11-N12 55°", "delta_e_kcal_per_mol": 0.00}
{"conformer": "2", "shape": "C1-C2-N3-C4 -123°; C2-N3-C4-O5 -160°; N3-C4-C6-C7 76°; C2-N3-S8-O9 -140°; N3-S8-C11-N12 -39°", "delta_e_kcal_per_mol": 1.08}
{"conformer": "3", "shape": "C1-C2-N3-C4 -136°; C2-N3-C4-O5 9°; N3-C4-C6-C7 -86°; C2-N3-S8-O9 -26°; N3-S8-C11-N12 -178°", "delta_e_kcal_per_mol": 1.46}
{"conformer": "4", "shape": "C1-C2-N3-C4 8°; C2-N3-C4-O5 -7°; N3-C4-C6-C7 -169°; C2-N3-S8-O9 17°; N3-S8-C11-N12 -178°", "delta_e_kcal_per_mol": 1.88}
{"conformer": "5", "shape": "C1-C2-N3-C4 -52°; C2-N3-C4-O5 160°; N3-C4-C6-C7 -158°; C2-N3-S8-O9 137°; N3-S8-C11-N12 -150°", "delta_e_kcal_per_mol": 2.26}